# Dissociation curves (calculated, isolated molecules, molecules kept rigid in the shapes that they have in contact, zero with the same shapes far apart, ±0.4 kJ/mol)

## NCCCF and CCl, N···Cl

distance (Å): interaction energy (kJ/mol)
3.05: -9.9
3.25: -17.1
3.45: -18.8
3.65: -17.8
3.85: -15.7
4.15: -12.3
4.45: -9.3
4.95: -5.8
5.45: -3.7
6.45: -1.7
7.45: -0.9
9.45: -0.4

## O=CC=O and CS, C···S

2.80: -9.5
3.00: -17.4
3.20: -19.2
3.40: -18.2
3.60: -16.0
3.90: -12.2
4.20: -9.0
4.70: -5.4
5.20: -3.1
6.20: -1.1
7.20: -0.5
9.20: -0.1

## O=c1cc[nH]c(=O)[nH]1 and OCCO, H···O

1.38: -22.0
1.58: -55.3
1.78: -62.7
1.98: -58.6
2.18: -50.3
2.48: -36.9
2.78: -25.8
3.28: -13.4
3.78: -6.7
4.78: -1.7
5.78: -0.4
7.78: -0.1

## CC=O and CC(C)(C)C, C···C

3.46: -4.2
3.66: -7.9
3.86: -8.7
4.06: -8.3
4.26: -7.3
4.56: -5.6
4.86: -4.2
5.36: -2.5
5.86: -1.5
6.86: -0.6
7.86: -0.3
9.86: -0.1

## NCSCCF and O=c1cccc[nH]1, N···H

1.56: -28.4
1.76: -49.1
1.96: -53.7
2.16: -51.1
2.36: -45.6
2.66: -36.4
2.96: -28.3
3.46: -18.1
3.96: -11.5
4.96: -4.7
5.96: -1.9
7.96: -0.3

## C=CC/C=C/Cl and CS, Cl···S

3.65: -12.3
3.85: -16.3
4.05: -17.2
4.25: -16.6
4.45: -15.4
4.75: -13.1
5.05: -11.0
5.55: -7.9
6.05: -5.6
7.05: -2.6
8.05: -1.1
10.05: -0.3